Enthalpies of isomers (computed, isolated molecules, 298.15 K, from a machine-learned potential, ±1.1 kJ/mol)

**C8H9N7OS**

isomer	enthalpy above the lowest of these (kJ/mol)
NN/C(=C(/NO)c1cnncn1)c1nccs1	0
NN/C(=C(\NO)c1cnncn1)c1nccs1	15

**C12H19ClN5O4PS**

isomer	enthalpy above the lowest of these (kJ/mol)
C[P@@](c1nnn[nH]1)[C@@](Cl)(C(=O)O[C@@]12CCCC[C@@H]1CC2)S(N)(=O)=O	0
C[P@@](c1nnn[nH]1)[C@@](Cl)(C(=O)O[C@]12CCCC[C@@H]1CC2)S(N)(=O)=O	22
C[P@@](c1nnn[nH]1)[C@@](Cl)(C(=O)O[C@@]12CCCC[C@H]1CC2)S(N)(=O)=O	27
C[P@@](c1nnn[nH]1)[C@](Cl)(C(=O)O[C@@]12CCCC[C@H]1CC2)S(N)(=O)=O	28

**C10H10FNO2**

isomer	enthalpy above the lowest of these (kJ/mol)
O=C(/C=C(\O)c1ccncc1)CCF	0
O=C(/C=C(/O)c1ccncc1)CCF	54